Computed geometry (gas phase, Å, at the energy minimum)

26
C9H12F2O3
C 0.3268 1.5615 1.0240
H 2.7055 -1.6379 1.9938
F -1.1159 -1.7380 -2.5773
C 0.4642 -0.5366 -0.4820
H -1.4521 2.7127 1.3813
H -2.1356 -0.1410 -0.5546
C 0.7826 -0.7431 2.0314
C -0.3471 -0.6367 -2.8209
H 0.6515 1.8687 2.0178
H -1.7077 0.9643 1.4478
C -1.6577 0.6546 -1.1372
C 0.7426 0.1275 0.8022
H 1.5132 -2.5458 1.0993
C -0.2569 0.2127 -1.5765
F 0.8801 -1.0863 -3.1806
H -2.2761 0.8430 -2.0153
C 1.6641 -1.9590 2.0032
H 0.8258 2.1949 0.2916
C -1.1805 1.7657 0.9207
H -0.7821 -0.1121 -3.6708
O 1.7862 -0.1358 -0.1498
H 1.4670 -2.5592 2.8853
O 0.1236 -0.4304 2.9997
H 0.3155 1.1045 -1.8349
O -1.6468 1.8628 -0.4160
H 0.3096 -1.6111 -0.4823
SMILES: CC(=O)[C@]12CCOC[C@H](C(F)F)[C@H]1O2

26
C9H12F2O3
H -0.2234 2.1490 -2.0347
H 3.1408 0.3987 -1.1322
H 3.3244 0.8740 0.5781
H -2.3244 -0.5924 1.7768
F -0.0429 -1.9101 2.8292
C 0.4804 -1.5599 1.6211
H -1.2162 -1.1786 -1.3821
H -1.1851 -2.3654 0.6452
O -2.3047 0.3280 -0.0273
C 1.3321 0.9082 -0.1503
O 1.0441 1.9071 0.4773
H 1.0711 -0.6588 1.7776
O 0.8214 -0.9845 -1.6095
H -1.1004 0.7094 -2.5938
F 1.3199 -2.5573 1.2447
C -1.7476 1.4877 -0.6540
H -1.3252 2.1415 0.1079
C -0.3323 -1.0145 -0.7803
H 2.6989 -0.7404 0.1059
C -0.6465 -1.4171 0.6362
H -2.5918 1.9896 -1.1227
C -1.5841 -0.2381 1.0640
C 0.3190 0.2644 -1.0654
C 2.7159 0.3212 -0.1308
H -0.9795 0.5371 1.5441
C -0.6639 1.2008 -1.7248
SMILES: CC(=O)[C@]12CCOC[C@H](C(F)F)[C@@H]1O2

26
C9H12F2O3
C -3.2754 -0.1792 -0.3459
H -4.1257 -0.2444 -1.0166
C -0.8074 0.5782 -0.3729
H -0.6425 2.6634 -0.6857
C 1.1629 2.0866 0.2779
H -3.5523 0.3701 0.5544
H 0.8009 2.0900 1.3095
C -2.1644 0.5619 -1.0352
H 2.5428 -2.6953 0.5224
C 0.0245 1.7990 -0.6833
O 2.2586 1.1986 0.1546
F 0.8409 -3.3372 -0.2738
H 1.5632 3.0724 0.0495
H 3.0752 -0.4523 0.9363
H 1.6219 0.1008 1.7849
H -2.9650 -1.1696 -0.0202
O -0.8028 0.0752 0.9739
F 0.9935 -2.5516 1.7588
H -0.8407 -1.6074 -0.2954
C 2.0759 -0.0368 0.8007
H 1.6251 -1.0082 -1.0463
H 0.4132 1.7131 -1.6982
C 1.2475 -1.0227 -0.0201
O -2.3214 1.1588 -2.0776
C 1.4880 -2.4237 0.4991
C -0.2366 -0.7396 -0.0507
SMILES: CC(=O)[C@]12CCOC[C@@H](C(F)F)[C@H]1O2

26
C9H12F2O3
C 0.9741 1.2608 0.5936
C -1.8354 0.0666 -0.4766
H -2.0153 -1.2321 1.9560
C 2.6042 0.2444 -1.0754
H -0.4341 -2.0406 1.8879
C -0.9837 -1.1398 1.6175
C -0.8537 -0.9015 0.1372
H 0.6403 0.8629 -1.5345
F 2.7155 -0.5567 -2.1658
H -1.0349 0.9511 2.1764
O 0.9377 0.4795 1.7865
H -0.2008 -0.0862 3.3458
O -2.4597 0.8272 0.2341
H 3.2200 -0.1772 -0.2797
C -0.3527 0.1088 2.2864
H -2.7026 0.8216 -2.2563
H 1.8086 1.9517 0.7014
C 1.1552 0.3957 -0.6961
C -2.0699 -0.0087 -1.9595
H 1.2025 -1.4157 0.4480
O -0.3447 -1.8276 -0.8568
F 3.1255 1.4545 -1.4118
H -2.5656 -0.9538 -2.1833
C 0.5552 -0.9093 -0.2574
H 0.0543 1.8408 0.5046
H -1.1401 -0.0163 -2.5223
SMILES: CC(=O)[C@]12CCOC[C@@H](C(F)F)[C@@H]1O2